Calculated enthalpies of isomers of C11H10F3N5O3 (isolated molecules, 298.15 K, ±0.3 kcal/mol):

{"isomer": "COC(=O)NNc1cc(/C=C\\c2[nH]cnc2C(F)(F)F)no1", "relative_enthalpy_kcal_per_mol": 0.0}
{"isomer": "COC(=O)NNc1cc(/C=C/c2[nH]cnc2C(F)(F)F)no1", "relative_enthalpy_kcal_per_mol": 2.9}